MgCO3 clusters (machine-learned potential, ±0.05 eV), calculated:

| isomer | shape | neighbours per atom | relative energy (eV) |
| --- | --- | --- | --- |
| A | flat | 2.0 | 0.0 |
| B | flat | 2.0 | 2.0 |
| C | straight | 1.6 | 2.1 |
| D | flat | 1.6 | 2.4 |
| E | flat | 2.4 | 4.0 |
| F | flat | 1.6 | 4.1 |
| G | long | 2.0 | 4.4 |

Isomer A (Å):
5
CMgO3
C       0.125     -1.245     -1.016
O      -0.979     -0.774     -1.015
Mg      2.155     -2.112     -1.019
O       1.062     -1.011     -0.046
O       0.602     -2.083     -1.988

Neighbours:
C: 1 with 3 O
Mg: 1 with 2 O
O: 2 with 1 C and 1 Mg, 1 with 1 C

Isomer B (Å):
5
CMgO3
C      -0.393      0.611      1.115
O      -2.440     -2.555     -0.514
O       0.286     -0.272      0.554
Mg     -1.519     -1.128      0.216
O      -1.636      0.623      1.226

Neighbours:
C: 1 with 2 O
Mg: 1 with 3 O
O: 2 with 1 C and 1 Mg, 1 with 1 Mg

Isomer C (Å):
5
CMgO3
Mg      0.243     -1.244      1.156
O      -0.698      1.865     -2.014
O       0.659     -2.187      2.562
C      -0.461      1.071     -1.220
O      -0.219      0.261     -0.412

Neighbours:
C: 1 with 2 O
Mg: 1 with 2 O
O: 1 with 1 C, 1 with 1 Mg, 1 with 1 C and 1 Mg